Effects of one substituent (computed, isolated molecules, 298.15 K, ±2 kJ/mol)

**Bond dissociation enthalpy**

substituent: molecule, product, bond dissociation enthalpy (kJ/mol)
- H: CC(=O)CCCl, CC(=O)[CH]CCl + [H], 390.2
- 4-pyridyl: CC(=O)CC(Cl)c1ccncc1, CC(=O)[CH]C(Cl)c1ccncc1 + [H], 390.9
- 2-oxopropyl: CC(=O)CC(Cl)CC(C)=O, CC(=O)[CH]C(Cl)CC(C)=O + [H], 391.6
- fluoromethyl: CC(=O)CC(Cl)CF, CC(=O)[CH]C(Cl)CF + [H], 392.6
- cyclopropyl: CC(=O)CC(Cl)C1CC1, CC(=O)[CH]C(Cl)C1CC1 + [H], 393.3
- phenoxy: CC(=O)CC(Cl)Oc1ccccc1, CC(=O)[CH]C(Cl)Oc1ccccc1 + [H], 399.3

**Hydrolysis of the C(=O)-O bond with O**

substituent: molecule, product, reaction enthalpy (kJ/mol)
- ethynyl: C#CCC(CN)OC(C)=O, C#CCC(O)CN + CC(=O)O, 4.0
- aminomethyl: CC(=O)OC(CN)CCN, CC(=O)O + NCCC(O)CN, 4.5
- trimethylsilyl: CC(=O)OC(CN)C[Si](C)(C)C, CC(=O)O + C[Si](C)(C)CC(O)CN, 5.6
- H: CC(=O)OC(C)CN, CC(=O)O + CC(O)CN, 8.4
- 4-aminophenyl: CC(=O)OC(CN)Cc1ccc(N)cc1, CC(=O)O + NCC(O)Cc1ccc(N)cc1, 9.5
- isopropenyl: C=C(C)CC(CN)OC(C)=O, C=C(C)CC(O)CN + CC(=O)O, 10.7

**Proton affinity**

substituent: molecule, product, proton affinity (kJ/mol)
- methylsulfonyl: CS(=O)(=O)C(=O)CCC(=O)C(=O)O, CS(=O)(=O)C(=[OH+])CCC(=O)C(=O)O, 785.8
- formyl: O=CC(=O)CCC(=O)C(=O)O, O=CC(=[OH+])CCC(=O)C(=O)O, 803.8
- carboxy: O=C(O)C(=O)CCC(=O)C(=O)O, O=C(O)C(=O)CCC(=[OH+])C(=O)O, 818.1
- hydroxy: O=C(O)CCC(=O)C(=O)O, O=C(O)C(=O)CCC(O)=[OH+], 827.9
- acetoxy: CC(=O)OC(=O)CCC(=O)C(=O)O, CC(=O)OC(=[OH+])CCC(=O)C(=O)O, 842.9
- methyl: CC(=O)CCC(=O)C(=O)O, CC(=[OH+])CCC(=O)C(=O)O, 843.4
- isopropenyl: C=C(C)C(=O)CCC(=O)C(=O)O, C=C(C)C(=[OH+])CCC(=O)C(=O)O, 859.0
- 4-chlorophenyl: O=C(O)C(=O)CCC(=O)c1ccc(Cl)cc1, O=C(O)C(=O)CCC(=[OH+])c1ccc(Cl)cc1, 868.1